## Calculated bonds broken and formed (isolated molecules, 298.15 K, bond dissociation enthalpies in kcal/mol, ±0.4 kcal/mol)

CC=CC(C)=O + C (methane) -> CC (ethane) + C=CC(C)=O; broken C-C in CC=CC(C)=O 102.1, C-H in C (methane) 104.7; formed C-C in CC (ethane) 90.0, C-H in C=CC(C)=O 110.5; ΔH 206.8 - 200.5 = 6.3 kcal/mol